# Enthalpies of isomers (computed, gas phase, 298.15 K, ±0.02 eV)

## C8H10BNO2

isomer: ΔH relative to the lowest isomer listed (eV)
- COC(=O)CBc1ccncc1: 2.696
- Cc1ccc(BC[N+](=O)[O-])cc1: 5.087
- OB(O)[C@@H]1C[C@H]1c1ccncc1: 0.000

## C8H16BNO3

- CC(=O)N[C@@H]1CCC[C@@H](B(O)O)C1: 0.000
- C=C[C@@H](OC/C=C/N(C)C)B(O)O: 2.992
- C[C@@]1(B(O)O)OCC[C@@H]2CCN[C@@H]21: 1.323
- CN[C@@H]1[C@@H](B(O)O)CC[C@@H]1C(C)=O: 0.991